Geometry and vibrations of O=C(N[C@H]1C[C@H]2CSC[C@H]2O1)[C@@H]1SCCc2nnoc21, C12H15N3O3S2 (computed, isolated molecules, Å, at the energy minimum)

35
O=C(N[C@H]1C[C@H]2CSC[C@H]2O1)[C@@H]1SCCc2nnoc21
S -2.54 1.46 -1.32
S -0.14 -3.12 2.14
C 0.29 -0.51 1.24
N 0.78 -2.40 -2.56
H -0.32 0.84 -1.93
H 2.77 -4.42 0.17
O 1.46 -0.43 1.61
H -3.40 3.14 0.18
H 2.20 -2.77 1.89
H -2.92 3.84 -1.39
O -1.08 2.80 1.21
N 1.41 -3.32 -1.98
C 0.84 2.32 -0.03
H 0.22 3.62 -1.64
C 0.01 1.91 1.18
H -1.40 0.47 0.61
N -0.51 0.56 1.08
C -0.35 -1.85 0.86
H 1.80 -4.36 2.55
C 1.71 -4.25 0.38
C 1.56 -3.64 1.77
H -0.93 2.15 -2.95
O -0.00 -1.70 -1.56
C 0.25 -2.32 -0.41
C -0.21 2.84 -1.01
H 1.44 1.49 -0.41
H 1.21 -5.22 0.34
C -0.86 1.78 -1.92
H -1.43 -1.73 0.74
H 1.52 3.12 0.26
H -1.15 4.50 0.07
C 1.13 -3.33 -0.63
H 0.56 1.99 2.12
C -2.65 3.12 -0.61
C -1.27 3.43 -0.07

Vibrational wavenumbers, cm⁻¹: 15, 36, 46, 59, 76, 99, 128, 152, 170, 204, 218, 251, 287, 323, 336, 340, 360, 371, 413, 453, 480, 490, 579, 589, 596, 653, 662, 678, 689, 696, 714, 730, 755, 773, 799, 807, 836, 858, 876, 886, 891, 913, 953, 987, 992, 1000, 1004, 1021, 1022, 1050, 1065, 1110, 1130, 1160, 1165, 1185, 1191, 1201, 1209, 1234, 1241, 1248, 1253, 1265, 1274, 1318, 1321, 1327, 1335, 1350, 1354, 1361, 1379, 1405, 1417, 1442, 1468, 1472, 1488, 1489, 1501, 1547, 1676, 1737, 3048, 3049, 3062, 3068, 3070, 3075, 3076, 3094, 3095, 3115, 3130, 3136, 3138, 3140, 3505
Zero-point energy: 7.466 eV
Entropy at 298.15 K (vibrations below 60 cm^-1 counted as 60): 561.1 J/(mol K)
Rotational constants (GHz): 0.563, 0.195, 0.171